Computed positions (Å) and forces (kcal/mol/Å, ±0.2), a distorted molecule. Atoms in the order of the SMILES, hydrogens last

# CC(=O)OCC(=O)c1ccc([N+](=O)[O-])cc1

Energy above the relaxed shape: 45.6 kcal/mol

atom x y z Fx Fy Fz
C1 0.620 4.159 2.711 45.7 -38.2 6.3
C2 0.628 3.108 1.586 51.6 45.0 26.0
O3 0.130 3.272 0.517 -18.4 -9.1 -10.9
O4 1.517 2.071 1.874 -51.1 -14.8 -51.3
C5 1.304 1.099 0.776 90.8 -34.9 27.1
C6 0.032 0.315 0.874 -18.7 62.7 73.4
O7 -0.829 0.561 1.722 23.4 1.6 -11.0
C8 -0.159 -0.699 -0.052 -69.0 -83.4 -65.0
C9 0.706 -1.024 -1.068 8.6 -19.6 -16.4
C10 0.386 -2.026 -1.981 26.1 -31.7 -46.0
C11 -0.844 -2.741 -1.958 32.9 44.3 40.7
N12 -1.117 -3.770 -2.884 -92.9 -3.7 54.6
O13 -0.357 -4.020 -3.692 142.4 -22.1 -121.7
O14 -2.170 -4.375 -2.830 -44.1 -1.4 30.7
C15 -1.768 -2.468 -0.981 48.8 70.3 27.0
C16 -1.415 -1.396 -0.082 6.3 -21.7 -13.0
H17 0.069 3.593 3.469 -8.5 21.3 7.4
H18 0.229 5.123 2.358 -1.1 -15.1 9.4
H19 1.702 4.237 3.151 -46.1 0.7 -22.8
H20 2.242 0.282 0.939 -56.7 51.4 -11.8
H21 1.405 1.567 -0.229 0.9 -5.9 20.5
H22 1.655 -0.538 -1.140 9.5 1.5 -4.8
H23 1.165 -2.345 -2.774 -35.1 15.9 32.2
H24 -2.692 -2.938 -0.974 -33.2 -16.2 5.5
H25 -2.135 -1.092 0.634 -12.2 3.3 13.9